Computed bonds broken and formed (isolated molecules, 298.15 K, bond dissociation enthalpies in kJ/mol, ±2 kJ/mol)

C=CC(SC)SC=CF + chloromethane (CCl) -> CSC(C)SC=CF + vinyl chloride (C=CCl); broken C-C in C=CC(SC)SC=CF 379, C-Cl in chloromethane (CCl) 350; formed C-C in CSC(C)SC=CF 339, C-Cl in vinyl chloride (C=CCl) 396; ΔH 729 - 735 = -6 kJ/mol